Bond strengths (calculated, isolated molecules, 298.15 K, from a machine-learned potential, ±2 kJ/mol)

**COC(=O)c1ccnc(C(=O)NC2CCCC(NN)N2C(N)=O)c1**

bond	radicals formed	bond dissociation enthalpy (kJ/mol)
C-H	COC(=O)c1[c]c(C(=O)NC2CCCC(NN)N2C(N)=O)ncc1 + hydrogen atom ([H])	487
C-H	COC(=O)c1[c]cnc(C(=O)NC2CCCC(NN)N2C(N)=O)c1 + hydrogen atom ([H])	485
N-H	COC(=O)c1ccnc(C(=O)[N]C2CCCC(NN)N2C(N)=O)c1 + hydrogen atom ([H])	466
C-H	COC(=O)c1c[c]nc(C(=O)NC2CCCC(NN)N2C(N)=O)c1 + hydrogen atom ([H])	455
N-H	COC(=O)c1ccnc(C(=O)NC2CCCC(NN)N2C([NH])=O)c1 + hydrogen atom ([H])	446
C-C	CO[C]=O + NNC1CCCC(NC(=O)c2c[c]ccn2)N1C(N)=O	435
C-N	COC(=O)c1ccnc([C]=O)c1 + [NH]C1CCCC(NN)N1C(N)=O	428
C-H	COC(=O)c1ccnc(C(=O)NC2C[CH]CC(NN)N2C(N)=O)c1 + hydrogen atom ([H])	414
C-H	[CH2]OC(=O)c1ccnc(C(=O)NC2CCCC(NN)N2C(N)=O)c1 + hydrogen atom ([H])	412
C-H	COC(=O)c1ccnc(C(=O)NC2CC[CH]C(NN)N2C(N)=O)c1 + hydrogen atom ([H])	411
C-C	COC(=O)c1c[c]ncc1 + NNC1CCCC(N[C]=O)N1C(N)=O	410
C-N	COC(=O)c1ccnc(C([NH])=O)c1 + NNC1CCC[CH]N1C(N)=O	409
C-O	methoxy radical (C[O]) + NNC1CCCC(NC(=O)c2cc([C]=O)ccn2)N1C(N)=O	404
C-N	COC(=O)c1ccnc(C(=O)NC2CCCC(NN)N2[C]=O)c1 + amino radical ([NH2])	398
C-H	COC(=O)c1ccnc(C(=O)NC2[CH]CCC(NN)N2C(N)=O)c1 + hydrogen atom ([H])	398
C-H	COC(=O)c1ccnc(C(=O)N[C]2CCCC(NN)N2C(N)=O)c1 + hydrogen atom ([H])	380
C-O	methyl radical ([CH3]) + NNC1CCCC(NC(=O)c2cc(C([O])=O)ccn2)N1C(N)=O	373
C-N	COC(=O)c1ccnc(C(=O)NC2CCCC(NN)[N]2)c1 + N[C]=O	373
C-H	COC(=O)c1ccnc(C(=O)NC2CCC[C](NN)N2C(N)=O)c1 + hydrogen atom ([H])	368
N-H	COC(=O)c1ccnc(C(=O)NC2CCCC(N[NH])N2C(N)=O)c1 + hydrogen atom ([H])	338
N-H	COC(=O)c1ccnc(C(=O)NC2CCCC([N]N)N2C(N)=O)c1 + hydrogen atom ([H])	322
N-N	COC(=O)c1ccnc(C(=O)NC2CCCC([NH])N2C(N)=O)c1 + amino radical ([NH2])	286
C-N	COC(=O)c1ccnc(C(=O)NC2CCC[CH]N2C(N)=O)c1 + [NH]N	256

**O=C(NS(=O)(=O)c1ccnnc1)c1ccccc1C(F)(F)F**

bond	radicals formed	bond dissociation enthalpy (kJ/mol)
C-F	O=C(NS(=O)(=O)c1ccnnc1)c1ccccc1[C](F)F + fluorine atom ([F])	499
C-H	O=C(NS(=O)(=O)c1ccnnc1)c1[c]cccc1C(F)(F)F + hydrogen atom ([H])	477
C-H	O=C(NS(=O)(=O)c1ccnnc1)c1cc[c]cc1C(F)(F)F + hydrogen atom ([H])	476
C-H	O=C(NS(=O)(=O)c1ccnnc1)c1ccc[c]c1C(F)(F)F + hydrogen atom ([H])	476
C-H	O=C(NS(=O)(=O)c1[c]cnnc1)c1ccccc1C(F)(F)F + hydrogen atom ([H])	474
C-H	O=C(NS(=O)(=O)c1ccnnc1)c1c[c]ccc1C(F)(F)F + hydrogen atom ([H])	473
C-H	O=C(NS(=O)(=O)c1[c]nncc1)c1ccccc1C(F)(F)F + hydrogen atom ([H])	462
N-H	O=C([N]S(=O)(=O)c1ccnnc1)c1ccccc1C(F)(F)F + hydrogen atom ([H])	462
C-H	O=C(NS(=O)(=O)c1c[c]nnc1)c1ccccc1C(F)(F)F + hydrogen atom ([H])	458
C-C	O=C(NS(=O)(=O)c1ccnnc1)c1[c]cccc1 + F[C](F)F	435
C-C	O=[C]NS(=O)(=O)c1ccnnc1 + FC(F)(F)c1[c]cccc1	416
C-N	O=[C]c1ccccc1C(F)(F)F + [NH]S(=O)(=O)c1ccnnc1	391
C-S	O=C(N[S](=O)=O)c1ccccc1C(F)(F)F + [c]1ccnnc1	351
N-S	[NH]C(=O)c1ccccc1C(F)(F)F + O=[S](=O)c1ccnnc1	331

**Sc1ccc2nc(C3CC3)[nH]c2c1**

bond	radicals formed	bond dissociation enthalpy (kJ/mol)
C-C	Sc1ccc2n[c][nH]c2c1 + [CH]1CC1	502
C-H	Sc1c[c]c2nc(C3CC3)[nH]c2c1 + hydrogen atom ([H])	478
C-H	Sc1[c]c2[nH]c(C3CC3)nc2cc1 + hydrogen atom ([H])	477
C-H	Sc1[c]cc2nc(C3CC3)[nH]c2c1 + hydrogen atom ([H])	473
C-H	Sc1ccc2nc(C3[CH]C3)[nH]c2c1 + hydrogen atom ([H])	456
C-H	Sc1ccc2nc([C]3CC3)[nH]c2c1 + hydrogen atom ([H])	419
N-H	Sc1ccc2c(c1)[N]C(C1CC1)=N2 + hydrogen atom ([H])	391
C-S	sulfanyl radical ([SH]) + [c]1ccc2nc(C3CC3)[nH]c2c1	367
S-H	[S]c1ccc2nc(C3CC3)[nH]c2c1 + hydrogen atom ([H])	325

**C#CCC(=O)CCO**

bond	radicals formed	bond dissociation enthalpy (kJ/mol)
C-H	[C]#CCC(=O)CCO + hydrogen atom ([H])	560
C-C	[C]#C + [CH2]C(=O)CCO	493
O-H	C#CCC(=O)CC[O] + hydrogen atom ([H])	450
C-O	C#CCC(=O)C[CH2] + hydroxyl radical ([OH])	402
C-H	C#CCC(=O)C[CH]O + hydrogen atom ([H])	401
C-H	C#CCC(=O)[CH]CO + hydrogen atom ([H])	391
C-C	C#CC[C]=O + [CH2]CO	366
C-H	C#C[CH]C(=O)CCO + hydrogen atom ([H])	351
C-C	C#CCC([CH2])=O + [CH2]O	346
C-C	C#C[CH2] + O=[C]CCO	304

**O=C(O)c1nc(-c2ccccc2)cs1**

bond	radicals formed	bond dissociation enthalpy (kJ/mol)
C-C	O=C(O)c1n[c]cs1 + phenyl radical ([c]1ccccc1)	511
C-H	O=C(O)c1nc(-c2ccccc2)[c]s1 + hydrogen atom ([H])	495
C-H	O=C(O)c1nc(-c2[c]cccc2)cs1 + hydrogen atom ([H])	476
C-H	O=C(O)c1nc(-c2cc[c]cc2)cs1 + hydrogen atom ([H])	473
C-H	O=C(O)c1nc(-c2c[c]ccc2)cs1 + hydrogen atom ([H])	472
O-H	[O]C(=O)c1nc(-c2ccccc2)cs1 + hydrogen atom ([H])	470
C-O	O=[C]c1nc(-c2ccccc2)cs1 + hydroxyl radical ([OH])	461
C-C	O=[C]O + [c]1nc(-c2ccccc2)cs1	436

**O=C(O)CCCCCBr**

bond	radicals formed	bond dissociation enthalpy (kJ/mol)
O-H	[O]C(=O)CCCCCBr + hydrogen atom ([H])	459
C-O	O=[C]CCCCCBr + hydroxyl radical ([OH])	459
C-H	O=C(O)C[CH]CCCBr + hydrogen atom ([H])	417
C-H	O=C(O)CC[CH]CCBr + hydrogen atom ([H])	415
C-H	O=C(O)CCCC[CH]Br + hydrogen atom ([H])	414
C-H	O=C(O)CCC[CH]CBr + hydrogen atom ([H])	402
C-H	O=C(O)[CH]CCCCBr + hydrogen atom ([H])	395
C-C	O=[C]O + [CH2]CCCCBr	391
C-C	[CH2]CCCC(=O)O + [CH2]Br	377
C-C	[CH2]CC(=O)O + [CH2]CCBr	376
C-C	[CH2]CCC(=O)O + [CH2]CBr	367
C-C	[CH2]C(=O)O + [CH2]CCCBr	361
C-Br	[CH2]CCCCC(=O)O + bromine atom ([Br])	300

**FC(F)(F)Oc1nc[nH]n1**

bond	radicals formed	bond dissociation enthalpy (kJ/mol)
C-F	fluorine atom ([F]) + F[C](F)Oc1nc[nH]n1	531
C-H	FC(F)(F)Oc1n[c][nH]n1 + hydrogen atom ([H])	500
C-O	[O]C(F)(F)F + [c]1nc[nH]n1	483
N-H	FC(F)(F)OC1=N[N]C=N1 + hydrogen atom ([H])	435
C-O	F[C](F)F + [O]c1nc[nH]n1	340

**NC(C[N+](=O)[O-])CC(F)(F)F**

bond	radicals formed	bond dissociation enthalpy (kJ/mol)
C-F	NC(C[C](F)F)C[N+](=O)[O-] + fluorine atom ([F])	530
N-H	[NH]C(C[N+](=O)[O-])CC(F)(F)F + hydrogen atom ([H])	434
C-H	NC([CH]C(F)(F)F)C[N+](=O)[O-] + hydrogen atom ([H])	425
C-C	[CH2]C(N)C[N+](=O)[O-] + F[C](F)F	420
C-H	NC([CH][N+](=O)[O-])CC(F)(F)F + hydrogen atom ([H])	407
C-H	N[C](C[N+](=O)[O-])CC(F)(F)F + hydrogen atom ([H])	369
C-N	amino radical ([NH2]) + O=[N+]([O-])C[CH]CC(F)(F)F	360
C-C	N[CH]CC(F)(F)F + [CH2][N+](=O)[O-]	340
C-C	N[CH]C[N+](=O)[O-] + [CH2]C(F)(F)F	340
C-N	[CH2]C(N)CC(F)(F)F + O=[N+][O-]	255